Interaction energies, calculated (gas phase, molecules kept rigid in the shapes that they have in contact, zero with the same shapes far apart, machine-learned potential, ±0.004 eV)

**C[C@@H](O)[C@@H](O)S and N#Cc1ccccc1, H···N**

distance (Å)  interaction energy (eV)
1.84          -0.144
2.04          -0.238
2.24          -0.258
2.44          -0.246
2.64          -0.220
2.94          -0.176
3.24          -0.136
3.74          -0.087
4.24          -0.055
5.24          -0.023
6.24          -0.010
8.24          -0.002

**N=C=NCCl and O=c1cccc[nH]1, H···O**

distance (Å)  interaction energy (eV)
1.39          -0.167
1.59          -0.408
1.79          -0.460
1.99          -0.432
2.19          -0.377
2.49          -0.288
2.79          -0.215
3.29          -0.132
3.79          -0.084
4.79          -0.038
5.79          -0.020
7.79          -0.008

**O and C1CO1, H···O**

distance (Å)  interaction energy (eV)
1.51          -0.052
1.71          -0.243
1.91          -0.283
2.11          -0.263
2.31          -0.223
2.61          -0.164
2.91          -0.118
3.41          -0.069
3.91          -0.043
4.91          -0.019
5.91          -0.011
7.91          -0.004

**CC(=N)O and C1CO1, H···O**

distance (Å)  interaction energy (eV)
1.35          -0.092
1.55          -0.400
1.75          -0.464
1.95          -0.431
2.15          -0.367
2.45          -0.269
2.75          -0.191
3.25          -0.108
3.75          -0.063
4.75          -0.024
5.75          -0.010
7.75          -0.003

**Oc1ccccc1 and CP, H···P**

distance (Å)  interaction energy (eV)
2.09          -0.113
2.29          -0.200
2.49          -0.221
2.69          -0.211
2.89          -0.188
3.19          -0.149
3.49          -0.114
3.99          -0.072
4.49          -0.048
5.49          -0.022
6.49          -0.010
8.49          -0.004

**FCCO[SiH3] and Oc1ccccc1, Si···C**

distance (Å)  interaction energy (eV)
3.05          -0.242
3.25          -0.341
3.45          -0.365
3.65          -0.350
3.85          -0.318
4.15          -0.260
4.45          -0.204
4.95          -0.131
5.45          -0.083
6.45          -0.035
7.45          -0.015
9.45          -0.004